Calculated positions (Å), relaxed molecules. Atoms in the order of the SMILES, hydrogens last

CC(=O)COC(=N)Cc1ccc([N+](=O)[O-])cc1

atom x y z
C1 2.389 -3.531 -2.447
C2 1.071 -3.077 -1.889
O3 0.227 -2.517 -2.545
C4 0.860 -3.380 -0.412
O5 -0.233 -2.662 0.122
C6 -0.027 -1.333 0.232
N7 1.110 -0.826 0.003
C8 -1.313 -0.657 0.640
C9 -1.177 0.829 0.783
C10 -0.837 1.396 2.012
C11 -0.671 2.768 2.143
C12 -0.852 3.563 1.022
N13 -0.679 5.016 1.149
O14 -0.372 5.455 2.248
O15 -0.855 5.696 0.149
C16 -1.187 3.035 -0.214
C17 -1.347 1.661 -0.325
H18 2.368 -3.489 -3.531
H19 3.166 -2.866 -2.070
H20 2.628 -4.541 -2.113
H21 1.776 -3.168 0.138
H22 0.609 -4.435 -0.306
H23 1.084 0.179 0.135
H24 -2.056 -0.908 -0.118
H25 -1.648 -1.110 1.574
H26 -0.701 0.758 2.874
H27 -0.411 3.223 3.085
H28 -1.316 3.693 -1.060
H29 -1.603 1.227 -1.282

CN(C)CC(=O)C(=O)CC#N

atom x y z
C1 -1.279 -0.961 1.899
N2 -0.394 -0.227 1.013
C3 -0.021 1.057 1.588
C4 0.781 -1.000 0.652
C5 1.225 -0.460 -0.679
O6 2.273 0.091 -0.919
C7 0.204 -0.623 -1.809
O8 -0.399 -1.655 -1.956
C9 0.104 0.532 -2.797
C10 -0.201 1.785 -2.110
N11 -0.447 2.755 -1.531
H12 -1.593 -1.886 1.420
H13 -2.162 -0.359 2.103
H14 -0.799 -1.204 2.858
H15 -0.915 1.659 1.737
H16 0.493 0.937 2.552
H17 0.635 1.600 0.909
H18 1.600 -0.938 1.378
H19 0.494 -2.044 0.514
H20 -0.666 0.299 -3.527
H21 1.067 0.639 -3.298

Nc1ccc(/C=N/C(=O)Cc2ccccc2)cc1

C6=N7 E: C5 and C8 on opposite sides

atom x y z
N1 2.477 -1.530 -4.815
C2 1.773 -1.515 -3.620
C3 0.448 -1.055 -3.587
C4 -0.241 -0.986 -2.393
C5 0.368 -1.376 -1.196
C6 -0.341 -1.330 0.073
N7 -1.534 -0.883 0.188
C8 -2.107 -0.951 1.471
O9 -2.154 -1.968 2.124
C10 -2.675 0.370 1.945
C11 -1.544 1.316 2.266
C12 -0.898 1.235 3.499
C13 0.173 2.072 3.791
C14 0.613 2.996 2.850
C15 -0.022 3.079 1.617
C16 -1.094 2.242 1.326
C17 1.688 -1.829 -1.232
C18 2.387 -1.899 -2.425
H19 1.913 -1.582 -5.646
H20 3.265 -2.153 -4.845
H21 -0.031 -0.751 -4.509
H22 -1.263 -0.635 -2.366
H23 0.201 -1.697 0.950
H24 -3.299 0.786 1.155
H25 -3.283 0.176 2.825
H26 -1.238 0.513 4.230
H27 0.662 2.002 4.753
H28 1.443 3.649 3.077
H29 0.314 3.796 0.880
H30 -1.584 2.300 0.363
H31 2.170 -2.134 -0.311
H32 3.410 -2.251 -2.438

Cc1ccc([C@H]2C(=O)N[C@H]2S)cc1

atom x y z
C1 -0.524 -3.639 1.163
C2 -0.252 -2.193 0.854
C3 0.670 -1.827 -0.123
C4 0.942 -0.489 -0.393
C5 0.291 0.518 0.315
C6 0.512 1.966 0.012
C7 1.551 2.320 -1.070
O8 2.731 2.148 -1.215
N9 0.601 2.932 -1.839
C10 -0.514 2.691 -0.938
S11 -1.922 1.789 -1.598
C12 -0.629 0.156 1.301
C13 -0.897 -1.178 1.563
H14 0.104 -3.984 1.984
H15 -0.319 -4.269 0.300
H16 -1.561 -3.787 1.456
H17 1.186 -2.597 -0.682
H18 1.675 -0.231 -1.145
H19 0.672 2.539 0.925
H20 0.652 3.404 -2.728
H21 -0.935 3.601 -0.513
H22 -1.269 0.638 -1.814
H23 -1.148 0.927 1.856
H24 -1.620 -1.438 2.325

CC#CCC=[N+]=[N-]

atom x y z
C1 1.728 -1.763 0.942
C2 0.556 -1.056 0.434
C3 -0.415 -0.480 0.013
C4 -1.556 0.273 -0.500
C5 -1.218 1.716 -0.784
N6 -0.021 2.164 -0.588
N7 1.042 2.536 -0.405
H8 1.995 -2.589 0.285
H9 2.581 -1.089 1.004
H10 1.537 -2.163 1.935
H11 -1.920 -0.204 -1.412
H12 -2.372 0.227 0.224
H13 -1.936 2.429 -1.151

OC/C=C/c1cccs1

C3=C4 E: C2 and C5 on opposite sides

atom x y z
O1 2.891 -0.575 2.454
C2 1.544 -1.014 2.326
C3 1.017 -0.803 0.946
C4 -0.056 -0.044 0.684
C5 -0.620 0.222 -0.626
C6 -1.738 0.972 -0.896
C7 -2.036 1.056 -2.282
C8 -1.136 0.367 -3.044
S9 0.070 -0.383 -2.087
H10 2.926 0.341 2.171
H11 1.568 -2.074 2.575
H12 0.896 -0.512 3.051
H13 1.564 -1.281 0.140
H14 -0.580 0.425 1.511
H15 -2.321 1.445 -0.120
H16 -2.873 1.597 -2.692
H17 -1.116 0.260 -4.116